# Geometry (calculated, isolated molecules, Å, at the energy minimum)

35
C9H13ClFN5O4S2
H 0.375 3.638 0.173
N -0.921 -6.302 1.321
H -1.116 -0.369 -1.277
H -1.657 4.239 -0.928
H -1.991 -2.078 1.469
H 3.425 -0.265 0.598
C -0.285 2.791 -0.001
C -0.764 2.855 -2.323
H 0.571 1.368 -2.800
C 2.995 0.467 1.270
H -2.283 2.584 -0.852
O 0.175 -2.644 -0.745
H 3.418 0.385 2.269
C 0.523 1.696 -0.734
Cl -2.009 0.189 0.808
N -0.070 1.648 -2.073
O 1.501 -0.384 -1.052
S 1.277 0.138 1.502
N -1.810 -5.853 2.120
H -1.445 2.763 -3.166
N -1.397 -2.624 0.863
H -0.664 2.472 0.961
H 1.574 1.994 -0.785
N -2.062 -4.524 2.036
O 1.127 -1.243 1.878
C -1.307 -3.972 1.121
C 0.583 0.249 -0.203
H 3.118 1.479 0.895
F 0.126 3.895 -2.669
H 1.296 -1.338 -1.081
C -0.607 -2.013 -0.044
O 0.737 1.166 2.342
C -0.765 -0.509 -0.254
C -1.388 3.188 -0.989
S -0.279 -5.086 0.352
SMILES: CS(=O)(=O)[C@](O)([C@@H]1CC[C@@H](F)N1)[C@H](Cl)C(=O)Nc1nnns1